## Enthalpies of isomers (calculated, isolated molecules, 298.15 K)

### C10H18O3S (±1 kJ/mol)

{"isomer": "C=C(CO/C=C/S(C)(=O)=O)C(C)(C)C", "delta_h_relative_to_the_lowest_isomer_listed_kj_per_mol": 0}
{"isomer": "C=C(CO/C=C\\S(C)(=O)=O)C(C)(C)C", "delta_h_relative_to_the_lowest_isomer_listed_kj_per_mol": 12}

### C7H11N (±0.8 kJ/mol)

{"isomer": "C=C/C=N/CC1CC1", "delta_h_relative_to_the_lowest_isomer_listed_kj_per_mol": 0}
{"isomer": "C=C/C=N\\CC1CC1", "delta_h_relative_to_the_lowest_isomer_listed_kj_per_mol": 15}

### C9H6N2O3 (±1 kJ/mol)

{"isomer": "N#Cc1ccc(OC=O)c(/C=N/O)c1", "delta_h_relative_to_the_lowest_isomer_listed_kj_per_mol": 0}
{"isomer": "N#Cc1ccc(OC=O)c(/C=N\\O)c1", "delta_h_relative_to_the_lowest_isomer_listed_kj_per_mol": 10}

### C8H16OS (±1.9 kJ/mol)

{"isomer": "CC(=O)CSCC(C)(C)C", "delta_h_relative_to_the_lowest_isomer_listed_kj_per_mol": 0}
{"isomer": "CC(=O)CCSCC(C)C", "delta_h_relative_to_the_lowest_isomer_listed_kj_per_mol": 11}
{"isomer": "CC(C)[C@@H]1CCC[C@H](S)O1", "delta_h_relative_to_the_lowest_isomer_listed_kj_per_mol": 16}
{"isomer": "CC[C@@H]1CCC[C@@H](SC)O1", "delta_h_relative_to_the_lowest_isomer_listed_kj_per_mol": 20}
{"isomer": "CS[C@@H]1C[C@H](C(C)C)CO1", "delta_h_relative_to_the_lowest_isomer_listed_kj_per_mol": 38}
{"isomer": "CS[C@@H](CO)CC1CCC1", "delta_h_relative_to_the_lowest_isomer_listed_kj_per_mol": 109}
{"isomer": "CC(C)(C)CSC[C@@H]1CO1", "delta_h_relative_to_the_lowest_isomer_listed_kj_per_mol": 124}
{"isomer": "COCCSCC1CCC1", "delta_h_relative_to_the_lowest_isomer_listed_kj_per_mol": 161}